Calculated positions (Å), relaxed molecules. Atoms in the order of the SMILES, hydrogens last

C[S@@](=O)CC(=O)C[C@@H](O)c1ccc(F)cc1

| atom | x (Å) | y (Å) | z (Å) |
| --- | --- | --- | --- |
| C1 | -1.224 | 2.703 | 3.252 |
| S2 | -0.634 | 3.302 | 1.670 |
| O3 | 0.655 | 2.617 | 1.403 |
| C4 | -1.899 | 2.491 | 0.622 |
| C5 | -1.733 | 0.993 | 0.669 |
| O6 | -2.338 | 0.333 | 1.493 |
| C7 | -0.751 | 0.396 | -0.300 |
| C8 | -0.346 | -1.026 | 0.072 |
| O9 | -1.454 | -1.901 | -0.004 |
| C10 | 0.744 | -1.523 | -0.844 |
| C11 | 2.012 | -0.946 | -0.771 |
| C12 | 3.033 | -1.360 | -1.616 |
| C13 | 2.762 | -2.363 | -2.531 |
| F14 | 3.746 | -2.772 | -3.351 |
| C15 | 1.520 | -2.957 | -2.626 |
| C16 | 0.506 | -2.530 | -1.773 |
| H17 | -2.209 | 3.121 | 3.446 |
| H18 | -0.511 | 3.067 | 3.987 |
| H19 | -1.258 | 1.615 | 3.254 |
| H20 | -2.875 | 2.792 | 0.999 |
| H21 | -1.731 | 2.886 | -0.378 |
| H22 | 0.118 | 1.057 | -0.331 |
| H23 | -1.204 | 0.401 | -1.297 |
| H24 | 0.044 | -1.008 | 1.097 |
| H25 | -2.086 | -1.579 | 0.647 |
| H26 | 2.208 | -0.166 | -0.046 |
| H27 | 4.021 | -0.926 | -1.570 |
| H28 | 1.356 | -3.742 | -3.351 |
| H29 | -0.471 | -2.984 | -1.820 |

NCC(=O)OC(=O)CC(F)F

| atom | x (Å) | y (Å) | z (Å) |
| --- | --- | --- | --- |
| N1 | -1.043 | -2.748 | 2.104 |
| C2 | 0.079 | -2.159 | 1.417 |
| C3 | -0.102 | -0.713 | 1.011 |
| O4 | -1.084 | -0.048 | 1.178 |
| O5 | 1.048 | -0.242 | 0.437 |
| C6 | 1.074 | 0.997 | -0.192 |
| O7 | 2.066 | 1.649 | -0.108 |
| C8 | -0.128 | 1.384 | -1.012 |
| C9 | 0.301 | 2.188 | -2.213 |
| F10 | -0.805 | 2.623 | -2.868 |
| F11 | 0.987 | 1.389 | -3.071 |
| H12 | -1.874 | -2.693 | 1.531 |
| H13 | -1.248 | -2.234 | 2.950 |
| H14 | 0.304 | -2.722 | 0.511 |
| H15 | 0.974 | -2.215 | 2.036 |
| H16 | -0.790 | 1.983 | -0.390 |
| H17 | -0.689 | 0.515 | -1.348 |
| H18 | 0.927 | 3.043 | -1.973 |